# Bond lengths and angles of CC(=O)N[C@@H]1CCC(=O)[C@@H](Cc2ccccc2)C1, computed (isolated molecules, atoms numbered as in the SMILES, hydrogens last)

| bond | length (Å) |
| --- | --- |
| C1-C2 | 1.508 |
| C2=O3 | 1.221 |
| C2-N4 | 1.359 |
| N4-C5 | 1.450 |
| C5-C6 | 1.521 |
| C6-C7 | 1.529 |
| C7-C8 | 1.514 |
| C8=O9 | 1.212 |
| C8-C10 | 1.517 |
| C10-C11 | 1.545 |
| C11-C12 | 1.504 |
| C12:C13 | 1.395 |
| C13:C14 | 1.392 |
| C14:C15 | 1.390 |
| C15:C16 | 1.392 |
| C16:C17 | 1.390 |
| C10-C18 | 1.532 |
| C18-C5 | 1.528 |
| C17:C12 | 1.396 |
| C1-H19 | 1.089 |
| C1-H20 | 1.086 |
| C1-H21 | 1.088 |
| N4-H22 | 1.005 |
| C5-H23 | 1.091 |
| C6-H24 | 1.095 |
| C6-H25 | 1.090 |
| C7-H26 | 1.087 |
| C7-H27 | 1.094 |
| C10-H28 | 1.091 |
| C11-H29 | 1.092 |
| C11-H30 | 1.091 |
| C13-H31 | 1.083 |
| C14-H32 | 1.081 |
| C15-H33 | 1.081 |
| C16-H34 | 1.081 |
| C17-H35 | 1.083 |
| C18-H36 | 1.090 |
| C18-H37 | 1.094 |

| angle | value (degrees) |
| --- | --- |
| C1-C2-O3 | 122.1 |
| C1-C2-N4 | 115.7 |
| O3-C2-N4 | 122.1 |
| C2-N4-C5 | 121.4 |
| N4-C5-C6 | 110.4 |
| N4-C5-C18 | 111.4 |
| C6-C5-C18 | 110.5 |
| C5-C6-C7 | 110.5 |
| C6-C7-C8 | 111.9 |
| C7-C8-O9 | 121.8 |
| C7-C8-C10 | 116.3 |
| O9-C8-C10 | 121.9 |
| C8-C10-C11 | 109.4 |
| C8-C10-C18 | 110.5 |